Reaction enthalpies from bond strengths, calculated (isolated molecules, 298.15 K, bond dissociation enthalpies in kcal/mol, ±0.6 kcal/mol)

CC(=O)Oc1cc(Cl)nc(C(=O)O)n1 + OO (hydrogen peroxide) -> CC(=O)OO (peracetic acid) + O=C(O)c1nc(O)cc(Cl)n1: ΔH -14.7 kcal/mol
  broken: O-C in CC(=O)Oc1cc(Cl)nc(C(=O)O)n1 99.3, O-O in OO (hydrogen peroxide) 50.1
  formed: O-O in CC(=O)OO (peracetic acid) 45.8, C-O in O=C(O)c1nc(O)cc(Cl)n1 118.3